One bond to hydrogen stretched or pressed, calculated positions (Å) and forces (meV/Å, ±9). Atoms in the order of the SMILES, hydrogens last

molecule	bond	relaxed length (Å)	length (Å)	force on H, away from its neighbour (meV/Å)	energy above the relaxed shape (meV)
CN(C)[C@H]1NC(=O)[C@H]1c1ccc(Cl)cc1	C1–H17	1.088	1.416	-4478	995

## CN(C)[C@H]1NC(=O)[C@H]1c1ccc(Cl)cc1

atom x y z Fx Fy Fz
C1 -0.300 1.874 0.135 -2422 1369 2164
N2 -1.066 1.138 -0.861 -123 335 297
C3 -1.909 2.051 -1.617 -39 -8 -33
C4 -0.286 0.302 -1.720 48 -69 4
N5 1.018 0.813 -2.197 -3 57 4
C6 1.767 -0.191 -1.650 77 -61 8
O7 2.948 -0.422 -1.655 -45 19 -4
C8 0.514 -0.893 -1.100 -13 -18 24
C9 0.421 -1.216 0.359 29 4 -3
C10 -0.821 -1.461 0.945 -29 5 -7
C11 -0.922 -1.762 2.296 -21 -1 7
C12 0.234 -1.824 3.064 35 -6 -6
Cl13 0.114 -2.200 4.751 -2 4 1
C14 1.481 -1.597 2.501 -16 -6 8
C15 1.569 -1.294 1.146 8 13 3
H16 0.352 1.207 0.692 -184 75 197
H17 -1.204 2.473 1.045 2893 -1875 -2858
H18 0.315 2.663 -0.316 -241 162 188
H19 -2.574 2.574 -0.932 29 -20 8
H20 -1.330 2.806 -2.168 -1 7 2
H21 -2.518 1.493 -2.327 19 -6 -4
H22 -0.930 -0.013 -2.541 -3 14 24
H23 1.281 1.525 -2.859 -1 3 -9
H24 0.330 -1.793 -1.691 -2 1 -7
H25 -1.718 -1.395 0.346 8 3 5
H26 -1.882 -1.946 2.754 7 2 -6
H27 2.369 -1.655 3.114 -11 -2 -7
H28 2.537 -1.117 0.697 3 0 -1